## Calculated vibrations (gas phase, harmonic)

### O=C1C[C@@H]1c1cccs1, C7H6OS

Frequencies (harmonic, cm-1): 37, 94, 129, 256, 300, 394, 503, 544, 561, 590, 675, 710, 718, 759, 819, 859, 870, 921, 963, 986, 1046, 1060, 1066, 1097, 1109, 1164, 1267, 1335, 1388, 1423, 1482, 1579, 1913, 3129, 3146, 3213, 3228, 3229, 3256
Zero-point energy: 68.4 kcal/mol
Entropy at 298.15 K (vibrations below 60 cm^-1 counted as 60): 375.5 J/(mol K)
Rotational constants (GHz): 3.272, 0.959, 0.779

### C=C[C@@H](S/C=C\C(F)(F)F)c1ccco1, C10H9F3OS

Frequencies (harmonic, cm-1): 13, 30, 45, 71, 90, 112, 132, 155, 206, 256, 274, 282, 326, 399, 465, 508, 520, 562, 586, 588, 608, 659, 702, 730, 750, 754, 799, 826, 835, 878, 884, 901, 943, 948, 963, 976, 1018, 1034, 1093, 1108, 1157, 1167, 1171, 1211, 1235, 1238, 1261, 1308, 1320, 1344, 1406, 1417, 1451, 1548, 1637, 1670, 1684, 3039, 3150, 3171, 3172, 3210, 3244, 3262, 3273, 3294
Zero-point energy: 107.3 kcal/mol
Entropy at 298.15 K (vibrations below 60 cm^-1 counted as 60): 508.7 J/(mol K)
Rotational constants (GHz): 1.052, 0.276, 0.247

### Nc1cnc(C=O)cc1O[C@@H](c1c[nH]nn1)C(F)(F)F, C10H8F3N5O2

Frequencies (harmonic, cm-1): 25, 30, 37, 57, 75, 89, 95, 148, 170, 186, 232, 235, 254, 297, 337, 345, 360, 387, 410, 452, 467, 536, 541, 560, 574, 603, 618, 636, 649, 687, 719, 743, 760, 787, 818, 828, 830, 899, 914, 918, 986, 992, 1021, 1036, 1058, 1093, 1111, 1132, 1179, 1187, 1241, 1261, 1270, 1284, 1296, 1308, 1333, 1353, 1359, 1389, 1396, 1418, 1448, 1504, 1547, 1600, 1621, 1629, 1662, 1755, 2977, 3072, 3158, 3206, 3295, 3575, 3663, 3686
Zero-point energy: 120.7 kcal/mol
Entropy at 298.15 K (vibrations below 60 cm^-1 counted as 60): 561.6 J/(mol K)
Rotational constants (GHz): 0.447, 0.264, 0.204